# Bond dissociation enthalpy by substituent (calculated, gas phase, 298.15 K, ±0.6 kcal/mol)

substituent,molecule,product,bond dissociation enthalpy (kcal/mol)
isopropenyl,C=C(C)C(Br)CS(C)(=O)=O,C=C(C)[C](Br)CS(C)(=O)=O + [H],84.9
chloro,CS(=O)(=O)CC(Cl)Br,CS(=O)(=O)C[C](Cl)Br + [H],94.7
difluoromethyl,CS(=O)(=O)CC(Br)C(F)F,CS(=O)(=O)C[C](Br)C(F)F + [H],96.8
H,CS(=O)(=O)CCBr,CS(=O)(=O)C[CH]Br + [H],97.0
methylsulfonyl,CS(=O)(=O)CC(Br)S(C)(=O)=O,CS(=O)(=O)C[C](Br)S(C)(=O)=O + [H],93.7
acetamido,CC(=O)NC(Br)CS(C)(=O)=O,CC(=O)N[C](Br)CS(C)(=O)=O + [H],95.2
chloromethyl,CS(=O)(=O)CC(Br)CCl,CS(=O)(=O)C[C](Br)CCl + [H],93.9

substituent,molecule,product,bond dissociation enthalpy (kcal/mol)
acetamido,CC(=O)NC(N)C(=O)NCC(N)=O,CC(=O)NC(N)[C]=O + [NH]CC(N)=O,102.8
benzyl,NC(=O)CNC(=O)C(N)Cc1ccccc1,[NH]CC(N)=O + NC([C]=O)Cc1ccccc1,99.0
chloro,NC(=O)CNC(=O)C(N)Cl,[NH]CC(N)=O + NC(Cl)[C]=O,98.7
mercapto,NC(=O)CNC(=O)C(N)S,[NH]CC(N)=O + NC(S)[C]=O,99.0
phenoxy,NC(=O)CNC(=O)C(N)Oc1ccccc1,[NH]CC(N)=O + NC([C]=O)Oc1ccccc1,98.5
cyano,N#CC(N)C(=O)NCC(N)=O,N#CC(N)[C]=O + [NH]CC(N)=O,99.6
amino,NC(=O)CNC(=O)C(N)N,[NH]CC(N)=O + NC(N)[C]=O,98.2
chloromethyl,NC(=O)CNC(=O)C(N)CCl,[NH]CC(N)=O + NC([C]=O)CCl,100.7
dimethylamino,CN(C)C(N)C(=O)NCC(N)=O,CN(C)C(N)[C]=O + [NH]CC(N)=O,100.1
methoxy,COC(N)C(=O)NCC(N)=O,COC(N)[C]=O + [NH]CC(N)=O,98.8
tert-butyl,CC(C)(C)C(N)C(=O)NCC(N)=O,CC(C)(C)C(N)[C]=O + [NH]CC(N)=O,97.1
aminomethyl,NCC(N)C(=O)NCC(N)=O,NCC(N)[C]=O + [NH]CC(N)=O,98.7
H,NCC(=O)NCC(N)=O,NC[C]=O + [NH]CC(N)=O,97.6
phenyl,NC(=O)CNC(=O)C(N)c1ccccc1,[NH]CC(N)=O + NC([C]=O)c1ccccc1,99.5
trifluoromethyl,NC(=O)CNC(=O)C(N)C(F)(F)F,[NH]CC(N)=O + NC([C]=O)C(F)(F)F,98.8
methyl,CC(N)C(=O)NCC(N)=O,CC(N)[C]=O + [NH]CC(N)=O,98.1
cyclopropyl,NC(=O)CNC(=O)C(N)C1CC1,[NH]CC(N)=O + NC([C]=O)C1CC1,99.1
4-fluorophenyl,NC(=O)CNC(=O)C(N)c1ccc(F)cc1,[NH]CC(N)=O + NC([C]=O)c1ccc(F)cc1,98.5
formyl,NC(=O)CNC(=O)C(N)C=O,[NH]CC(N)=O + NC([C]=O)C=O,101.1
isopropyl,CC(C)C(N)C(=O)NCC(N)=O,CC(C)C(N)[C]=O + [NH]CC(N)=O,98.1
bromo,NC(=O)CNC(=O)C(N)Br,[NH]CC(N)=O + NC(Br)[C]=O,99.0
ethyl,CCC(N)C(=O)NCC(N)=O,CCC(N)[C]=O + [NH]CC(N)=O,98.2
hydroxy,NC(=O)CNC(=O)C(N)O,[NH]CC(N)=O + NC(O)[C]=O,102.4
hydroxymethyl,NC(=O)CNC(=O)C(N)CO,[NH]CC(N)=O + NC([C]=O)CO,99.2
carbamoyl,NC(=O)CNC(=O)C(N)C(N)=O,[NH]CC(N)=O + NC(=O)C(N)[C]=O,103.2
acetyl,CC(=O)C(N)C(=O)NCC(N)=O,CC(=O)C(N)[C]=O + [NH]CC(N)=O,101.6
nitro,NC(=O)CNC(=O)C(N)[N+](=O)[O-],[NH]CC(N)=O + NC([C]=O)[N+](=O)[O-],100.5
vinyl,C=CC(N)C(=O)NCC(N)=O,C=CC(N)[C]=O + [NH]CC(N)=O,98.1
methoxycarbonyl,COC(=O)C(N)C(=O)NCC(N)=O,COC(=O)C(N)[C]=O + [NH]CC(N)=O,99.1
methylsulfonyl,CS(=O)(=O)C(N)C(=O)NCC(N)=O,CS(=O)(=O)C(N)[C]=O + [NH]CC(N)=O,102.5
acetoxy,CC(=O)OC(N)C(=O)NCC(N)=O,CC(=O)OC(N)[C]=O + [NH]CC(N)=O,99.5
2-oxopropyl,CC(=O)CC(N)C(=O)NCC(N)=O,CC(=O)CC(N)[C]=O + [NH]CC(N)=O,99.4
fluoro,NC(=O)CNC(=O)C(N)F,[NH]CC(N)=O + NC(F)[C]=O,98.2
carboxy,NC(=O)CNC(=O)C(N)C(=O)O,[NH]CC(N)=O + NC([C]=O)C(=O)O,102.4
ethynyl,C#CC(N)C(=O)NCC(N)=O,C#CC(N)[C]=O + [NH]CC(N)=O,98.6
methylthio,CSC(N)C(=O)NCC(N)=O,CSC(N)[C]=O + [NH]CC(N)=O,98.1

substituent,molecule,product,bond dissociation enthalpy (kcal/mol)
methylsulfonyl,CC(=O)CNC(=O)c1cccc(S(C)(=O)=O)c1,CC(=O)CN[C]=O + CS(=O)(=O)c1c[c]ccc1,102.2
hydroxymethyl,CC(=O)CNC(=O)c1cccc(CO)c1,CC(=O)CN[C]=O + OCc1c[c]ccc1,102.1
H,CC(=O)CNC(=O)c1ccccc1,CC(=O)CN[C]=O + [c]1ccccc1,102.0
vinyl,C=Cc1cccc(C(=O)NCC(C)=O)c1,C=Cc1c[c]ccc1 + CC(=O)CN[C]=O,102.1
ethyl,CCc1cccc(C(=O)NCC(C)=O)c1,CCc1c[c]ccc1 + CC(=O)CN[C]=O,102.1
amino,CC(=O)CNC(=O)c1cccc(N)c1,CC(=O)CN[C]=O + Nc1c[c]ccc1,102.4
hydroxy,CC(=O)CNC(=O)c1cccc(O)c1,CC(=O)CN[C]=O + Oc1c[c]ccc1,102.6
trifluoromethyl,CC(=O)CNC(=O)c1cccc(C(F)(F)F)c1,CC(=O)CN[C]=O + FC(F)(F)c1c[c]ccc1,102.2
methyl,CC(=O)CNC(=O)c1cccc(C)c1,CC(=O)CN[C]=O + Cc1c[c]ccc1,102.1
tert-butyl,CC(=O)CNC(=O)c1cccc(C(C)(C)C)c1,CC(=O)CN[C]=O + CC(C)(C)c1c[c]ccc1,102.3
acetamido,CC(=O)CNC(=O)c1cccc(NC(C)=O)c1,CC(=O)CN[C]=O + CC(=O)Nc1c[c]ccc1,102.7
methylthio,CSc1cccc(C(=O)NCC(C)=O)c1,CSc1c[c]ccc1 + CC(=O)CN[C]=O,102.4
cyclopropyl,CC(=O)CNC(=O)c1cccc(C2CC2)c1,CC(=O)CN[C]=O + [c]1cccc(C2CC2)c1,101.2
dimethylamino,CC(=O)CNC(=O)c1cccc(N(C)C)c1,CC(=O)CN[C]=O + CN(C)c1c[c]ccc1,102.4
bromo,CC(=O)CNC(=O)c1cccc(Br)c1,CC(=O)CN[C]=O + Brc1c[c]ccc1,101.7
acetyl,CC(=O)CNC(=O)c1cccc(C(C)=O)c1,CC(=O)CN[C]=O + CC(=O)c1c[c]ccc1,102.4
mercapto,CC(=O)CNC(=O)c1cccc(S)c1,CC(=O)CN[C]=O + Sc1c[c]ccc1,102.1
cyano,CC(=O)CNC(=O)c1cccc(C#N)c1,CC(=O)CN[C]=O + N#Cc1c[c]ccc1,102.0
aminomethyl,CC(=O)CNC(=O)c1cccc(CN)c1,CC(=O)CN[C]=O + NCc1c[c]ccc1,102.2
methoxy,COc1cccc(C(=O)NCC(C)=O)c1,COc1c[c]ccc1 + CC(=O)CN[C]=O,102.5
chloro,CC(=O)CNC(=O)c1cccc(Cl)c1,CC(=O)CN[C]=O + Clc1c[c]ccc1,101.8
methoxycarbonyl,COC(=O)c1cccc(C(=O)NCC(C)=O)c1,COC(=O)c1c[c]ccc1 + CC(=O)CN[C]=O,102.3
fluoro,CC(=O)CNC(=O)c1cccc(F)c1,CC(=O)CN[C]=O + Fc1c[c]ccc1,102.0
formyl,CC(=O)CNC(=O)c1cccc(C=O)c1,CC(=O)CN[C]=O + O=Cc1c[c]ccc1,102.1
carbamoyl,CC(=O)CNC(=O)c1cccc(C(N)=O)c1,CC(=O)CN[C]=O + NC(=O)c1c[c]ccc1,102.8
nitro,CC(=O)CNC(=O)c1cccc([N+](=O)[O-])c1,CC(=O)CN[C]=O + O=[N+]([O-])c1c[c]ccc1,102.2
ethynyl,C#Cc1cccc(C(=O)NCC(C)=O)c1,C#Cc1c[c]ccc1 + CC(=O)CN[C]=O,102.1
carboxy,CC(=O)CNC(=O)c1cccc(C(=O)O)c1,CC(=O)CN[C]=O + O=C(O)c1c[c]ccc1,102.2
acetoxy,CC(=O)CNC(=O)c1cccc(OC(C)=O)c1,CC(=O)CN[C]=O + CC(=O)Oc1c[c]ccc1,102.3
isopropyl,CC(=O)CNC(=O)c1cccc(C(C)C)c1,CC(=O)CN[C]=O + CC(C)c1c[c]ccc1,102.2